Heats of reaction, computed (isolated molecules, 298.15 K, machine-learned potential, ±0.04 eV)

reaction	heat of reaction (eV)
CC(=O)Nc1cccc(C=CCS(C)(=O)=O)c1 + Br (hydrogen bromide) → CC(=O)Nc1cccc(C(Br)CCS(C)(=O)=O)c1	-0.607
CC(=O)Nc1cccc(C=CCS(C)(=O)=O)c1 + ClCl (chlorine) → CC(=O)Nc1cc(C=CCS(C)(=O)=O)ccc1Cl + Cl (hydrogen chloride)	-1.312